Heats of reaction (computed, gas phase, 298.15 K, machine-learned potential, ±0.9 kcal/mol)

reaction	type	reaction enthalpy (kcal/mol)	ΔG (kcal/mol)
C=CCSC=Cc1ccc([N+](=O)[O-])cc1 + nitric acid, O[N+](=O)[O-] ⇌ C=CCSC=Cc1ccc([N+](=O)[O-])c([N+](=O)[O-])c1 + water, O	nitration of the aromatic ring with nitric acid	-19.2	-17.4
C=CCSC=Cc1ccc([N+](=O)[O-])cc1 + 1,3-butadiene, C=CC=C ⇌ C=CCSC1CC=CCC1c1ccc([N+](=O)[O-])cc1	Diels-Alder reaction with 1,3-butadiene	-37.2	-21.5
C=CCSC=Cc1ccc([N+](=O)[O-])cc1 + chlorine, ClCl ⇌ C=CC(Cl)SC=Cc1ccc([N+](=O)[O-])cc1 + hydrogen chloride, Cl	chlorination of a saturated carbon	-26.7	-25.8
C=CCSC=Cc1ccc([N+](=O)[O-])cc1 + hydrogen bromide, Br ⇌ C=CCSC(Br)Cc1ccc([N+](=O)[O-])cc1	addition of hydrogen bromide to the C=C bond	-12.1	-0.4